**Acidities of O=C1CC(CCO)CO1 (computed, isolated molecules, 298.15 K, from a machine-learned potential, ±0.02 eV)**

ion formed: atom; deprotonation enthalpy (eV)
O=C1[CH-]C(CCO)CO1: C; 15.626
O=C1CC(CC[O-])CO1: O; 15.723